Reaction enthalpies from bond strengths (computed, isolated molecules, 298.15 K, bond dissociation enthalpies in kJ/mol, ±2 kJ/mol)

C[Si](C)(C)CSC(=O)CC#N + Cl → N#CCCl + C[Si](C)(C)CSC=O: ΔH 67.0 kJ/mol
  broken: C-C in C[Si](C)(C)CSC(=O)CC#N 304.2, Cl-H in Cl 431.1
  formed: C-Cl in N#CCCl 297.3, C-H in C[Si](C)(C)CSC=O 371.0

CN(CC#N)C(=O)Cc1ccccc1 + O → N#CCO + CNC(=O)Cc1ccccc1: ΔH 31.9 kJ/mol
  broken: C-N in CN(CC#N)C(=O)Cc1ccccc1 334.8, O-H in O 496.4
  formed: C-O in N#CCO 348.4, N-H in CNC(=O)Cc1ccccc1 450.9